Computed geometry (gas phase, Å, at the energy minimum):

**CC(=O)c1cccc(/C=C\CC(N)=O)c1, C12H13NO2**

28
C12H13NO2
C 1.87 0.98 -3.23
C 1.49 0.50 -1.86
O 2.34 0.26 -1.02
C 0.04 0.35 -1.52
C -0.98 0.90 -2.30
C -2.30 0.77 -1.88
C -2.60 0.13 -0.69
C -1.58 -0.42 0.11
C -1.88 -1.06 1.40
C -1.16 -0.91 2.52
C 0.03 -0.02 2.72
C 1.29 -0.83 2.95
N 2.30 -0.64 2.07
O 1.38 -1.60 3.89
C -0.27 -0.33 -0.35
H 1.40 0.36 -4.00
H 2.95 0.94 -3.33
H 1.53 2.00 -3.38
H -0.75 1.42 -3.21
H -3.09 1.19 -2.48
H -3.63 0.05 -0.36
H -2.77 -1.68 1.44
H -1.47 -1.46 3.40
H -0.12 0.56 3.63
H 0.15 0.68 1.89
H 3.12 -1.22 2.18
H 2.20 -0.12 1.21
H 0.52 -0.81 0.20

Rotational constants (GHz): 0.839, 0.443, 0.299

**CC(=O)c1cccc(/C=C/CC2CC2)c1, C14H16O**

31
C14H16O
C 0.01 -0.31 -5.76
C -0.73 -0.30 -4.45
O -1.93 -0.47 -4.40
C 0.06 -0.09 -3.19
C 1.44 0.09 -3.21
C 2.13 0.27 -2.01
C 1.44 0.28 -0.81
C 0.05 0.12 -0.77
C -0.72 0.14 0.48
C -0.27 0.46 1.69
C -1.11 0.44 2.93
C -0.56 -0.51 3.97
C -0.83 -0.24 5.42
C 0.55 -0.04 4.86
C -0.62 -0.07 -1.98
H 0.76 -1.10 -5.78
H -0.71 -0.47 -6.56
H 0.52 0.64 -5.92
H 1.99 0.08 -4.14
H 3.20 0.40 -2.02
H 1.99 0.41 0.11
H -1.77 -0.12 0.37
H 0.77 0.74 1.83
H -1.13 1.45 3.37
H -2.14 0.18 2.68
H -0.53 -1.54 3.67
H -0.99 -1.09 6.07
H -1.40 0.64 5.67
H 0.90 0.98 4.74
H 1.32 -0.75 5.14
H -1.69 -0.21 -1.99

Rotational constants (GHz): 1.852, 0.199, 0.183